Computed bond dissociation enthalpy by substituent (gas phase, 298.15 K, ±2 kJ/mol):

substituent	molecule	product	bond dissociation enthalpy (kJ/mol)
aminomethyl	NCC(C=O)CC1CC1	NC[CH]C=O + [CH2]C1CC1	326
nitro	O=CC(CC1CC1)[N+](=O)[O-]	O=C[CH][N+](=O)[O-] + [CH2]C1CC1	350
2-hydroxyethyl	O=CC(CCO)CC1CC1	O=C[CH]CCO + [CH2]C1CC1	318
trifluoromethoxy	O=CC(CC1CC1)OC(F)(F)F	O=C[CH]OC(F)(F)F + [CH2]C1CC1	326
H	O=CCCC1CC1	[CH2]C=O + [CH2]C1CC1	335
cyanomethyl	N#CCC(C=O)CC1CC1	N#CC[CH]C=O + [CH2]C1CC1	335
4-methoxyphenyl	COc1ccc(C(C=O)CC2CC2)cc1	COc1ccc([CH]C=O)cc1 + [CH2]C1CC1	286

substituent	molecule	product	bond dissociation enthalpy (kJ/mol)
acetamido	CC(=O)NCSCOC(C)=O	CC(=O)NCS[CH]OC(C)=O + [H]	395
vinyl	C=CCSCOC(C)=O	C=CCS[CH]OC(C)=O + [H]	396
acetyl	CC(=O)CSCOC(C)=O	CC(=O)CS[CH]OC(C)=O + [H]	401
dimethylamino	CC(=O)OCSCN(C)C	CC(=O)O[CH]SCN(C)C + [H]	403
methylsulfonyl	CC(=O)OCSCS(C)(=O)=O	CC(=O)O[CH]SCS(C)(=O)=O + [H]	406
phenyl	CC(=O)OCSCc1ccccc1	CC(=O)O[CH]SCc1ccccc1 + [H]	400
amino	CC(=O)OCSCN	CC(=O)O[CH]SCN + [H]	398
cyclopropyl	CC(=O)OCSCC1CC1	CC(=O)O[CH]SCC1CC1 + [H]	393
methoxymethyl	COCCSCOC(C)=O	COCCS[CH]OC(C)=O + [H]	395
carbamoyl	CC(=O)OCSCC(N)=O	CC(=O)O[CH]SCC(N)=O + [H]	402
benzyl	CC(=O)OCSCCc1ccccc1	CC(=O)O[CH]SCCc1ccccc1 + [H]	394
aminomethyl	CC(=O)OCSCCN	CC(=O)O[CH]SCCN + [H]	400

substituent	molecule	product	bond dissociation enthalpy (kJ/mol)
methoxycarbonyl	C=CCC(N)CC(=O)OC	C=CCC([NH])CC(=O)OC + [H]	424
hydroxymethyl	C=CCC(N)CCO	C=CCC([NH])CCO + [H]	424
fluoro	C=CCC(N)CF	C=CCC([NH])CF + [H]	424
H	C=CCC(C)N	C=CCC(C)[NH] + [H]	422
tert-butyl	C=CCC(N)CC(C)(C)C	C=CCC([NH])CC(C)(C)C + [H]	420
carbamoyl	C=CCC(N)CC(N)=O	C=CCC([NH])CC(N)=O + [H]	424
hydroxy	C=CCC(N)CO	C=CCC([NH])CO + [H]	424
phenyl	C=CCC(N)Cc1ccccc1	C=CCC([NH])Cc1ccccc1 + [H]	425
acetyl	C=CCC(N)CC(C)=O	C=CCC([NH])CC(C)=O + [H]	425
methylsulfonyl	C=CCC(N)CS(C)(=O)=O	C=CCC([NH])CS(C)(=O)=O + [H]	426
nitro	C=CCC(N)C[N+](=O)[O-]	C=CCC([NH])C[N+](=O)[O-] + [H]	426
isopropyl	C=CCC(N)CC(C)C	C=CCC([NH])CC(C)C + [H]	419